## Enthalpies of isomers of C9H16 (calculated, gas phase, 298.15 K, ±0.8 kJ/mol)

isomer                       relative enthalpy (kJ/mol)
C[C@@H]1C[C@@H]2CCC[C@H]1C2  5
C[C@@H]1C[C@H]2CCC[C@@H]1C2  0